Geometry, computed (gas phase, Å, at the energy minimum)

21
C6H11ClO2S
H 2.0950 2.5734 1.4931
H -0.5631 1.5052 -0.8503
Cl -1.9654 2.7076 0.5816
H 1.4032 -2.8131 -0.3817
O 1.1169 -0.2009 -1.3704
H -0.0298 -1.3127 0.8715
H 1.8857 1.9969 -0.1822
C -1.6489 0.0335 0.3339
H -2.4939 0.0477 -0.3548
C -0.8799 1.3329 0.1735
S 0.0306 -1.2147 -1.4810
O 0.3848 0.7848 2.1130
H -2.0460 -0.0042 1.3477
H 1.4581 -2.9509 -2.1599
H 0.0508 -3.5935 -1.2737
C 0.3226 1.4558 1.1080
C 1.3837 2.4246 0.6872
H -1.4472 -2.1066 0.1377
H 0.9389 3.3727 0.3883
C 0.8127 -2.8166 -1.2960
C -0.8088 -1.2220 0.1144
SMILES: CC(=O)[C@H](Cl)CC[S@](C)=O

21
C10H8FNO
H -0.9786 2.3237 -0.3904
C -0.6570 -1.2608 -1.3305
N -0.9085 -2.5468 -1.3399
C -0.4680 1.7877 0.3996
F 1.7178 -2.4710 -3.5180
H 1.3342 -0.1199 3.2257
H -2.2155 -0.9682 0.0442
O 0.0348 -3.1110 -2.2244
C 0.7840 -2.1189 -2.6765
C -1.4804 -0.3544 -0.4756
H -0.0871 -1.3431 1.6194
C 0.8319 0.4174 2.4339
C 0.3373 2.4799 1.3002
H 0.8828 0.0411 -2.3582
H 1.6159 2.3315 3.0168
C 0.9896 1.7960 2.3178
H 0.4525 3.5503 1.2047
C 0.4356 -0.9167 -2.1761
C 0.0303 -0.2703 1.5329
H -2.0228 0.3439 -1.1135
C -0.6289 0.4097 0.5080
SMILES: Fc1cc(Cc2ccccc2)no1

38
C15H16F3N3O
C 3.7412 3.5354 -1.8740
C -1.4614 -1.1813 0.0486
H -0.7684 -3.6642 0.5414
N 3.6219 0.9559 1.7760
H 4.4340 2.7024 -1.7758
H 2.5066 -0.7412 1.3541
C -2.1550 -2.2224 0.9193
C -2.3930 -1.6882 3.3693
C 1.8122 2.1811 -1.7057
H 3.4931 1.9574 1.8451
H 0.2170 2.1677 -3.1269
C 2.3593 0.3385 1.4244
H 3.6056 3.9988 -0.8990
F -3.2984 -2.4809 -1.9549
C -2.7874 -1.5415 2.1060
H 4.1215 4.2600 -2.5859
H -1.7973 0.6611 -2.8089
F -4.3154 -1.0074 -0.7548
H 0.1631 -1.0800 1.3843
N 2.3545 1.7272 -0.5610
C 0.4511 0.2942 -0.2711
C 0.6005 1.7612 -2.2028
C 1.7080 0.8185 0.1398
C -1.3618 0.2867 -1.8943
H -2.8944 -1.1601 4.1668
H -1.5595 -2.3247 3.6294
C -2.0165 -0.6667 -1.1587
H 4.2752 0.8317 1.0131
H -1.6286 -3.9271 1.8985
O 2.4953 3.1043 -2.4119
H -2.9617 -2.6806 0.3450
C -0.2501 -0.6881 0.4658
N -1.1668 -3.2098 1.3530
H -3.6156 -0.8850 1.8674
H 1.6569 0.4907 2.2460
C -0.1069 0.7915 -1.4726
C -3.3408 -1.1709 -1.6635
F -3.7379 -0.5440 -2.7717
SMILES: C=C[C@H](N)c1cc2c(CN)nc(OC)cc2cc1C(F)(F)F

18
C5H8ClNO3
H -0.1905 -0.2907 2.1994
C 0.1371 -0.4266 -1.0291
H -0.4024 1.9978 0.1896
O -0.1057 -2.6990 -1.5598
C 0.2403 0.5382 1.6331
H -1.8038 0.4544 -1.1468
H -1.6309 -0.8044 0.0878
C -0.7974 1.1036 0.6733
H -1.6933 1.3964 1.2173
O -0.6013 -1.2091 -3.0626
N -0.1977 -1.5582 -1.9627
C 1.4282 -0.0255 0.8793
O 1.0586 -0.9343 -0.1074
Cl 2.4005 1.3330 0.1650
C -1.1448 0.0547 -0.3784
H 0.5879 1.2886 2.3397
H 2.1220 -0.5541 1.5221
H 0.5932 0.3352 -1.6600
SMILES: O=[N+]([O-])[C@H]1CCC[C@H](Cl)O1